Electron affinities of radicals (calculated, gas phase, 298.15 K, machine-learned potential, ±0.4 kcal/mol)

radical,anion,electron affinity (kcal/mol)
CN(C=O)CC[NH],CN(C=O)CC[NH-],26.9
CN(C=O)C[NH],CN(C=O)C[NH-],36.8
CN([CH]C(=O)O)C=O,CN(C=O)[CH-]C(=O)O,46.0
CN(C=O)C[CH]C(=O)O,CN(C=O)C[CH-]C(=O)O,53.0
CN(C=O)CC[O],CN(C=O)CC[O-],54.3
CN(C=O)C[S],CN(C=O)C[S-],59.9
CN(C=O)CCC([O])=O,CN(C=O)CCC(=O)[O-],86.7
CN(C=O)CC([O])=O,CN(C=O)CC(=O)[O-],91.0